Bonds broken and formed, computed (gas phase, 298.15 K, bond dissociation enthalpies in kJ/mol, ±2 kJ/mol)

COC(=O)N1CCC(NC(C)=O)C1 + Br → CBr + COC(=O)N1CCC(NC=O)C1: ΔH 47 kJ/mol
  broken: C-C in COC(=O)N1CCC(NC(C)=O)C1 370, Br-H in Br 365
  formed: C-Br in CBr 294, C-H in COC(=O)N1CCC(NC=O)C1 394

O=C(C=C(O)Br)CS + C → CS + CC(=O)C=C(O)Br: ΔH 7 kJ/mol
  broken: S-C in O=C(C=C(O)Br)CS 281, C-H in C 438
  formed: S-C in CS 311, C-H in CC(=O)C=C(O)Br 401